Geometry, computed (gas phase, Å, at the energy minimum)

21
C8H12O
C 2.2772 0.9228 -0.9213
H -2.2990 1.5677 -1.0339
C -2.3343 -0.1949 0.1842
H 2.5674 1.8357 -0.4002
H -2.0684 -2.1972 1.1107
C 2.8174 -0.2841 -0.1578
C -1.8363 0.5787 -1.0228
C -0.3819 0.7356 -1.0429
H -0.7956 0.6005 1.5583
C 0.8195 0.8545 -1.0230
H 1.3393 -0.3982 1.0857
H 2.5995 -1.1968 -0.7198
H 3.8966 -0.1969 -0.0512
H -0.5873 -1.5488 0.2713
C -1.5359 -1.3343 0.7426
H -3.4089 -0.3120 0.2039
O 2.2981 -0.3618 1.1537
H -2.2769 -0.0458 2.4003
C -1.6607 -0.0455 1.5149
H 2.7226 0.9507 -1.9173
H -2.1524 0.0700 -1.9354
SMILES: OCCC#CCC1CC1

27
C12H14O
C -0.1284 0.9219 2.3807
H -0.1119 -1.9546 0.6060
H -2.1398 1.7762 0.3214
H -2.3563 -1.2001 0.9630
C 0.2608 -1.1269 1.1958
C 1.6152 -1.0543 1.5096
C 1.3431 0.0073 -2.9312
H -0.2002 -1.4043 -3.4151
C -2.0756 -0.1815 1.2306
C 2.0993 0.0109 2.2607
C -2.3803 0.7482 0.0438
H 1.2994 -0.4034 -1.0362
H -0.8055 1.6942 2.7244
H 1.4463 1.0894 -2.8108
H 2.2892 -1.8230 1.1591
O 1.8256 -0.6767 -1.7949
H 3.1504 0.0703 2.5037
C -0.1145 -0.3323 -3.2340
C -0.9808 0.0500 -2.1194
C -0.6256 -0.1393 1.6239
H 1.5912 1.8271 3.2865
H -2.6991 0.1226 2.0727
H 1.9697 -0.3060 -3.7640
C 1.2229 0.9985 2.6982
H -0.4256 0.1844 -4.1438
C -1.6218 0.3837 -1.1519
H -3.4478 0.7178 -0.1785
SMILES: OCCC#CCCc1ccccc1